# Computed bond lengths and angles (isolated molecules, atoms numbered as in the SMILES, hydrogens last)

## CC(=O)N/C=C\c1cccc(-c2cccs2)c1

bond	length (Å)
C1-C2	1.507
C2=O3	1.214
C2-N4	1.375
N4-C5	1.389
C5=C6	1.342
C6-C7	1.469
C7:C8	1.399
C8:C9	1.389
C9:C10	1.389
C10:C11	1.397
C11-C12	1.465
C12:C13	1.371
C13:C14	1.420
C14:C15	1.365
C15:S16	1.711
C11:C17	1.397
C17:C7	1.398
S16:C12	1.725

angle	value (degrees)
C1-C2-O3	122.7
C1-C2-N4	114.9
O3-C2-N4	122.4
C2-N4-C5	122.4
N4-C5-C6	125.2
C5-C6-C7	126.2
C6-C7-C8	119.8
C6-C7-C17	121.9
C8-C7-C17	118.3
C7-C8-C9	120.5
C8-C9-C10	120.6
C9-C10-C11	120.0
C10-C11-C12	120.4
C10-C11-C17	118.9

## CC(=O)N/C=C\c1cccc(C2CCC2)c1

bond	length (Å)
C1-C2	1.507
C2=O3	1.214
C2-N4	1.374
N4-C5	1.390
C5=C6	1.341
C6-C7	1.470
C7:C8	1.398
C8:C9	1.389
C9:C10	1.390
C10:C11	1.394
C11-C12	1.498
C12-C13	1.547
C13-C14	1.544
C14-C15	1.544
C11:C16	1.393
C16:C7	1.400
C15-C12	1.548

angle	value (degrees)
C1-C2-O3	123.2
C1-C2-N4	114.3
O3-C2-N4	122.5
C2-N4-C5	122.6
N4-C5-C6	124.9
C5-C6-C7	126.0
C6-C7-C8	119.8
C6-C7-C16	121.9
C8-C7-C16	118.3
C7-C8-C9	120.5
C8-C9-C10	120.4
C9-C10-C11	120.2
C10-C11-C12	120.7
C10-C11-C16	118.8

## CC(=O)N/C=C/c1cccc(N(C)C)c1

bond	length (Å)
C1-C2	1.507
C2=O3	1.215
C2-N4	1.371
N4-C5	1.393
C5=C6	1.338
C6-C7	1.465
C7:C8	1.395
C8:C9	1.389
C9:C10	1.386
C10:C11	1.408
C11-N12	1.390
N12-C13	1.448
N12-C14	1.449
C11:C15	1.401
C15:C7	1.398

angle	value (degrees)
C1-C2-O3	122.3
C1-C2-N4	115.4
O3-C2-N4	122.3
C2-N4-C5	122.4
N4-C5-C6	123.4
C5-C6-C7	125.4
C6-C7-C8	118.6
C6-C7-C15	122.1
C8-C7-C15	119.3
C7-C8-C9	119.6
C8-C9-C10	121.2
C9-C10-C11	120.3
C10-C11-N12	120.9
C10-C11-C15	118.0

## CC(=O)N/C=C\c1cccc(N(C)C)c1

bond	length (Å)
C1-C2	1.507
C2=O3	1.214
C2-N4	1.373
N4-C5	1.391
C5=C6	1.341
C6-C7	1.472
C7:C8	1.398
C8:C9	1.390
C9:C10	1.387
C10:C11	1.406
C11-N12	1.388
N12-C13	1.448
N12-C14	1.448
C11:C15	1.403
C15:C7	1.396

angle	value (degrees)
C1-C2-O3	122.9
C1-C2-N4	114.7
O3-C2-N4	122.5
C2-N4-C5	122.3
N4-C5-C6	124.9
C5-C6-C7	126.0
C6-C7-C8	122.1
C6-C7-C15	118.6
C8-C7-C15	119.3
C7-C8-C9	119.3
C8-C9-C10	121.4
C9-C10-C11	120.4
C10-C11-N12	121.2
C10-C11-C15	117.8